# Reaction thermochemistry, calculated (isolated molecules, 298.15 K, ±3 kJ/mol)

reaction: type; ΔH (kJ/mol)
- CC(CBr)Cc1ccccc1 + C (methane) → CCCBr + CCc1ccccc1 (ethylbenzene): exchange of groups with methane; 24.4